**Computed bonds broken and formed (gas phase, 298.15 K, bond dissociation enthalpies in kJ/mol, ±1.8 kJ/mol)**

CSCN + bromine, BrBr → NBr + CSCBr: ΔH 45 kJ/mol
  broken: N-C in CSCN 333, Br-Br in bromine, BrBr 192
  formed: N-Br in NBr 218, C-Br in CSCBr 262